Relaxed molecules: calculated positions (nm); atoms in the order of the SMILES, hydrogens last

C=CCc1ccc(C#N)cc1

Bonds of each atom but hydrogen, with their lengths:
C1: C2 0.1331, H12 0.1079, H13 0.1082
C2: C1 0.1331, C3 0.1507, H14 0.1084
C3: C2 0.1507, C4 0.1501, H15 0.1092, H16 0.1092
C4: C3 0.1501, C5 0.1394, C11 0.1394
C5: C4 0.1394, C6 0.1388, H17 0.1082
C6: C5 0.1388, C7 0.1396, H18 0.1080
C7: C6 0.1396, C8 0.1435, C10 0.1396
C8: C7 0.1435, N9 0.1156
N9: C8 0.1156
C10: C7 0.1396, C11 0.1386, H19 0.1080
C11: C4 0.1394, C10 0.1386, H20 0.1083

Double bond: C1=C2
Triple bond: C8#N9
Aromatic bonds: C4:C5, C4:C11, C5:C6, C6:C7, C7:C10, C10:C11

C1: at (-0.2237, 0.0971, -0.1281)
C2: at (-0.1731, 0.1998, -0.0602)
C3: at (-0.0495, 0.1962, 0.0260)
C4: at (0.0173, 0.0619, 0.0315)
C5: at (0.1155, 0.0277, -0.0613)
C6: at (0.1753, -0.0975, -0.0592)
C7: at (0.1363, -0.1908, 0.0371)
C8: at (0.1978, -0.3204, 0.0403)
N9: at (0.2474, -0.4248, 0.0430)
C10: at (0.0379, -0.1580, 0.1305)
C11: at (-0.0207, -0.0324, 0.1269)
H12: at (-0.3130, 0.1089, -0.1875)
H13: at (-0.1777, -0.0008, -0.1260)
H14: at (-0.2228, 0.2960, -0.0653)
H15: at (0.0211, 0.2708, -0.0112)
H16: at (-0.0766, 0.2280, 0.1269)
H17: at (0.1456, 0.0998, -0.1361)
H18: at (0.2517, -0.1236, -0.1309)
H19: at (0.0085, -0.2307, 0.2048)
H20: at (-0.0972, -0.0071, 0.1992)

CN(/C=C\CF)CC=O

Bonds of each atom but hydrogen, with their lengths:
C1: N2 0.1450, H10 0.1088, H11 0.1092, H12 0.1091
N2: C1 0.1450, C3 0.1369, C7 0.1432
C3: N2 0.1369, C4 0.1350, H13 0.1083
C4: C3 0.1350, C5 0.1483, H14 0.1080
C5: C4 0.1483, F6 0.1414, H15 0.1087, H16 0.1087
F6: C5 0.1414
C7: N2 0.1432, C8 0.1511, H17 0.1096, H18 0.1092
C8: C7 0.1511, O9 0.1205, H19 0.1106
O9: C8 0.1205

Double bonds: C3=C4, C8=O9

C3=C4 Z: N2 and C5 on the same side

C1: at (-0.0462, -0.1406, -0.1767)
N2: at (-0.0529, -0.0412, -0.0714)
C3: at (-0.0208, 0.0884, -0.1015)
C4: at (0.0165, 0.1919, -0.0232)
C5: at (0.0506, 0.1907, 0.1211)
F6: at (-0.0640, 0.1916, 0.2039)
C7: at (-0.0558, -0.0918, 0.0625)
C8: at (0.0753, -0.1464, 0.1141)
O9: at (0.1780, -0.1477, 0.0510)
H10: at (-0.0672, -0.0931, -0.2723)
H11: at (0.0518, -0.1884, -0.1819)
H12: at (-0.1220, -0.2171, -0.1592)
H13: at (-0.0332, 0.1091, -0.2071)
H14: at (0.0225, 0.2872, -0.0736)
H15: at (0.1085, 0.1034, 0.1501)
H16: at (0.1071, 0.2798, 0.1473)
H17: at (-0.1284, -0.1737, 0.0685)
H18: at (-0.0909, -0.0149, 0.1316)
H19: at (0.0711, -0.1869, 0.2169)

C=C[C@@H](OC(=O)CCO)B(O)O

Bonds of each atom but hydrogen, with their lengths:
C1: C2 0.1332, H13 0.1082, H14 0.1081
C2: C1 0.1332, C3 0.1496, H15 0.1084
C3: C2 0.1496, O4 0.1455, B10 0.1599, H16 0.1091
O4: C3 0.1455, C5 0.1334
C5: O4 0.1334, O6 0.1210, C7 0.1503
O6: C5 0.1210
C7: C5 0.1503, C8 0.1510, H17 0.1088, H18 0.1092
C8: C7 0.1510, O9 0.1421, H19 0.1093, H20 0.1091
O9: C8 0.1421, H21 0.0957
B10: C3 0.1599, O11 0.1361, O12 0.1361
O11: B10 0.1361, H22 0.0959
O12: B10 0.1361, H23 0.0959

Double bonds: C1=C2, C5=O6

C3 [C@@H]: H16, O4, B10 clockwise seen from C2

C1: at (0.2776, -0.1172, 0.1607)
C2: at (0.1765, -0.0643, 0.0920)
C3: at (0.0411, -0.1272, 0.0829)
O4: at (-0.0618, -0.0253, 0.0967)
C5: at (-0.0853, 0.0425, -0.0158)
O6: at (-0.0265, 0.0207, -0.1193)
C7: at (-0.1941, 0.1449, 0.0006)
C8: at (-0.1649, 0.2681, -0.0816)
O9: at (-0.0521, 0.3312, -0.0225)
B10: at (0.0196, -0.2139, -0.0497)
O11: at (0.1241, -0.2606, -0.1233)
O12: at (-0.1065, -0.2572, -0.0770)
H13: at (0.2646, -0.2070, 0.2197)
H14: at (0.3757, -0.0717, 0.1605)
H15: at (0.1910, 0.0260, 0.0338)
H16: at (0.0252, -0.1916, 0.1695)
H17: at (-0.2049, 0.1705, 0.1058)
H18: at (-0.2871, 0.0986, -0.0330)
H19: at (-0.2515, 0.3348, -0.0803)
H20: at (-0.1439, 0.2390, -0.1846)
H21: at (-0.0166, 0.3948, -0.0846)
H22: at (0.2080, -0.2242, -0.0943)
H23: at (-0.1088, -0.3109, -0.1564)

CCC[C@@H](O)C1CC1

Bonds of each atom but hydrogen, with their lengths:
C1: C2 0.1522, H9 0.1089, H10 0.1090, H11 0.1091
C2: C1 0.1522, C3 0.1521, H12 0.1089, H13 0.1094
C3: C2 0.1521, C4 0.1516, H14 0.1094, H15 0.1092
C4: C3 0.1516, O5 0.1425, C6 0.1502, H16 0.1099
O5: C4 0.1425, H17 0.0960
C6: C4 0.1502, C7 0.1505, C8 0.1498, H18 0.1082
C7: C6 0.1505, C8 0.1505, H19 0.1080, H20 0.1079
C8: C6 0.1498, C7 0.1505, H21 0.1080, H22 0.1078

C4 [C@@H]: H16, O5, C6 clockwise seen from C3

C1: at (-0.1927, -0.1076, -0.2513)
C2: at (-0.0793, -0.1272, -0.1517)
C3: at (-0.0468, 0.0007, -0.0761)
C4: at (0.0634, -0.0164, 0.0266)
O5: at (0.1802, -0.0582, -0.0436)
C6: at (0.0895, 0.1096, 0.1040)
C7: at (0.1568, 0.0992, 0.2382)
C8: at (0.0111, 0.1357, 0.2289)
H9: at (-0.2147, -0.1996, -0.3052)
H10: at (-0.1670, -0.0312, -0.3247)
H11: at (-0.2840, -0.0757, -0.2009)
H12: at (0.0102, -0.1620, -0.2031)
H13: at (-0.1064, -0.2052, -0.0800)
H14: at (-0.0163, 0.0788, -0.1464)
H15: at (-0.1359, 0.0369, -0.0243)
H16: at (0.0336, -0.0947, 0.0978)
H17: at (0.2538, -0.0534, 0.0179)
H18: at (0.1151, 0.1953, 0.0431)
H19: at (0.1807, 0.0003, 0.2745)
H20: at (0.2266, 0.1764, 0.2665)
H21: at (-0.0609, 0.0609, 0.2588)
H22: at (-0.0172, 0.2374, 0.2509)

S=C=NCc1ccc(Cl)cc1

Bonds of each atom but hydrogen, with their lengths:
S1: C2 0.1575
C2: S1 0.1575, N3 0.1195
N3: C2 0.1195, C4 0.1444
C4: N3 0.1444, C5 0.1504, H12 0.1090, H13 0.1087
C5: C4 0.1504, C6 0.1393, C11 0.1392
C6: C5 0.1393, C7 0.1389, H14 0.1082
C7: C6 0.1389, C8 0.1390, H15 0.1079
C8: C7 0.1390, Cl9 0.1730, C10 0.1387
Cl9: C8 0.1730
C10: C8 0.1387, C11 0.1391, H16 0.1079
C11: C5 0.1392, C10 0.1391, H17 0.1082

Double bonds: S1=C2, C2=N3
Aromatic bonds: C5:C6, C5:C11, C6:C7, C7:C8, C8:C10, C10:C11

S1: at (-0.2081, 0.1029, 0.3371)
C2: at (-0.0610, 0.0907, 0.2821)
N3: at (0.0534, 0.0821, 0.2488)
C4: at (0.1364, 0.0692, 0.1313)
C5: at (0.0600, 0.0146, 0.0138)
C6: at (-0.0278, 0.0966, -0.0568)
C7: at (-0.1015, 0.0464, -0.1633)
C8: at (-0.0864, -0.0871, -0.1989)
Cl9: at (-0.1777, -0.1503, -0.3315)
C10: at (0.0003, -0.1705, -0.1299)
C11: at (0.0732, -0.1189, -0.0233)
H12: at (0.1770, 0.1678, 0.1089)
H13: at (0.2197, 0.0040, 0.1564)
H14: at (-0.0394, 0.2003, -0.0283)
H15: at (-0.1695, 0.1095, -0.2185)
H16: at (0.0103, -0.2739, -0.1592)
H17: at (0.1407, -0.1834, 0.0313)

N#C[C@@](N)(CO)Cc1ccncc1

Bonds of each atom but hydrogen, with their lengths:
N1: C2 0.1157
C2: N1 0.1157, C3 0.1480
C3: C2 0.1480, N4 0.1459, C5 0.1539, C7 0.1540
N4: C3 0.1459, H14 0.1012, H15 0.1013
C5: C3 0.1539, O6 0.1402, H16 0.1089, H17 0.1094
O6: C5 0.1402, H18 0.0964
C7: C3 0.1540, C8 0.1501, H19 0.1089, H20 0.1089
C8: C7 0.1501, C9 0.1393, C13 0.1394
C9: C8 0.1393, C10 0.1391, H21 0.1082
C10: C9 0.1391, N11 0.1334, H22 0.1082
N11: C10 0.1334, C12 0.1335
C12: N11 0.1335, C13 0.1390, H23 0.1083
C13: C8 0.1394, C12 0.1390, H24 0.1082

Triple bond: N1#C2
Aromatic bonds: C8:C9, C8:C13, C9:C10, C10:N11, N11:C12, C12:C13

N1: at (0.2760, -0.1207, -0.0889)
C2: at (0.2003, -0.0343, -0.0749)
C3: at (0.1059, 0.0783, -0.0576)
N4: at (0.1084, 0.1333, 0.0775)
C5: at (0.1494, 0.1913, -0.1526)
O6: at (0.0657, 0.3029, -0.1386)
C7: at (-0.0366, 0.0320, -0.0930)
C8: at (-0.0933, -0.0669, 0.0047)
C9: at (-0.1760, -0.0257, 0.1089)
C10: at (-0.2244, -0.1200, 0.1989)
N11: at (-0.1965, -0.2503, 0.1918)
C12: at (-0.1173, -0.2893, 0.0916)
C13: at (-0.0640, -0.2029, -0.0033)
H14: at (0.0647, 0.0698, 0.1430)
H15: at (0.2039, 0.1473, 0.1081)
H16: at (0.1428, 0.1576, -0.2559)
H17: at (0.2538, 0.2162, -0.1312)
H18: at (0.0578, 0.3186, -0.0438)
H19: at (-0.0984, 0.1216, -0.0965)
H20: at (-0.0338, -0.0111, -0.1930)
H21: at (-0.2033, 0.0785, 0.1195)
H22: at (-0.2891, -0.0895, 0.2801)
H23: at (-0.0957, -0.3953, 0.0866)
H24: at (-0.0002, -0.2414, -0.0817)

NC[C@@H](N)Cc1ccncc1

Bonds of each atom but hydrogen, with their lengths:
N1: C2 0.1462, H12 0.1011, H13 0.1010
C2: N1 0.1462, C3 0.1519, H14 0.1091, H15 0.1096
C3: C2 0.1519, N4 0.1455, C5 0.1529, H16 0.1101
N4: C3 0.1455, H17 0.1014, H18 0.1012
C5: C3 0.1529, C6 0.1502, H19 0.1091, H20 0.1092
C6: C5 0.1502, C7 0.1393, C11 0.1393
C7: C6 0.1393, C8 0.1390, H21 0.1080
C8: C7 0.1390, N9 0.1337, H22 0.1082
N9: C8 0.1337, C10 0.1336
C10: N9 0.1336, C11 0.1389, H23 0.1082
C11: C6 0.1393, C10 0.1389, H24 0.1082

Aromatic bonds: C6:C7, C6:C11, C7:C8, C8:N9, N9:C10, C10:C11

C3 [C@@H]: H16, N4, C5 clockwise seen from C2

N1: at (0.1960, -0.3039, -0.0327)
C2: at (0.1635, -0.1797, -0.1026)
C3: at (0.0658, -0.0977, -0.0202)
N4: at (0.1293, -0.0646, 0.1065)
C5: at (0.0284, 0.0304, -0.0948)
C6: at (-0.0712, 0.1132, -0.0188)
C7: at (-0.0310, 0.2132, 0.0695)
C8: at (-0.1272, 0.2841, 0.1404)
N9: at (-0.2587, 0.2628, 0.1295)
C10: at (-0.2966, 0.1668, 0.0447)
C11: at (-0.2081, 0.0904, -0.0303)
H12: at (0.1193, -0.3694, -0.0398)
H13: at (0.2766, -0.3485, -0.0742)
H14: at (0.2555, -0.1220, -0.1131)
H15: at (0.1217, -0.1954, -0.2027)
H16: at (-0.0259, -0.1573, -0.0073)
H17: at (0.1672, -0.1498, 0.1463)
H18: at (0.0620, -0.0270, 0.1720)
H19: at (0.1196, 0.0881, -0.1109)
H20: at (-0.0132, 0.0039, -0.1922)
H21: at (0.0739, 0.2352, 0.0829)
H22: at (-0.0974, 0.3622, 0.2091)
H23: at (-0.4033, 0.1506, 0.0363)
H24: at (-0.2460, 0.0146, -0.0975)

CC(=O)CC(=O)O/N=C/C#N

Bonds of each atom but hydrogen, with their lengths:
C1: C2 0.1501, H12 0.1090, H13 0.1084, H14 0.1092
C2: C1 0.1501, O3 0.1207, C4 0.1522
O3: C2 0.1207
C4: C2 0.1522, C5 0.1502, H15 0.1091, H16 0.1089
C5: C4 0.1502, O6 0.1188, O7 0.1388
O6: C5 0.1188
O7: C5 0.1388, N8 0.1386
N8: O7 0.1386, C9 0.1279
C9: N8 0.1279, C10 0.1431, H17 0.1083
C10: C9 0.1431, N11 0.1157
N11: C10 0.1157

Double bonds: C2=O3, C5=O6, N8=C9
Triple bond: C10#N11

N8=C9 E: O7 and C10 on opposite sides

C1: at (-0.1926, 0.0345, 0.1487)
C2: at (-0.1430, -0.0079, 0.0135)
O3: at (-0.1504, -0.1214, -0.0270)
C4: at (-0.0824, 0.1022, -0.0724)
C5: at (-0.0106, 0.0463, -0.1919)
O6: at (-0.0445, 0.0572, -0.3052)
O7: at (0.1065, -0.0242, -0.1679)
N8: at (0.1402, -0.0307, -0.0336)
C9: at (0.2430, -0.1054, -0.0192)
C10: at (0.2935, -0.1226, 0.1136)
N11: at (0.3379, -0.1389, 0.2192)
H12: at (-0.2537, 0.1244, 0.1408)
H13: at (-0.2494, -0.0459, 0.1942)
H14: at (-0.1066, 0.0588, 0.2115)
H15: at (-0.1630, 0.1649, -0.1107)
H16: at (-0.0163, 0.1638, -0.0116)
H17: at (0.2918, -0.1549, -0.1023)